Bonds broken and formed (calculated, gas phase, 298.15 K, bond dissociation enthalpies in kcal/mol, machine-learned potential, ±0.4 kcal/mol)

CS(=O)CC[SiH3] + hydrogen fluoride, F → CS(=O)CF + C[SiH3]; broken C-C in CS(=O)CC[SiH3] 87.3, F-H in hydrogen fluoride, F 136.3; formed C-F in CS(=O)CF 107.7, C-H in C[SiH3] 101.5; ΔH 223.6 - 209.2 = 14.4 kcal/mol